## Conformers, calculated (isolated molecules, atoms numbered as in the SMILES, hydrogens last, machine-learned potential, ±0.004 eV)

### CN(C)N1CCN(N)CC1

conformer,shape,energy above the lowest (eV)
1,C1-N2-N4-C5 -83°; C6-N7-N8-H21 -40°; N2 on N4 equatorial; N8 on N7 equatorial,0.000
2,C1-N2-N4-C5 -83°; C6-N7-N8-H21 66°; N2 on N4 equatorial; N8 on N7 equatorial,0.111
3,C1-N2-N4-C5 -83°; C6-N7-N8-H21 154°; N2 on N4 equatorial; N8 on N7 axial,0.115
4,C1-N2-N4-C5 175°; C6-N7-N8-H21 163°; N2 on N4 equatorial; N8 on N7 equatorial,0.162
5,C1-N2-N4-C5 -180°; C6-N7-N8-H21 69°; N2 on N4 equatorial; N8 on N7 equatorial,0.267

### CC#C[C@H](O)COC(C)=O

conformer,shape,energy above the lowest (eV)
1,C3-C4-O5-H15 -80°; C3-C4-C6-O7 180°; C4-C6-O7-C8 -90°; C6-O7-C8-C9 180°; hydrogen bond O5-H···O10 2.24 Å,0.000
2,C3-C4-O5-H15 -75°; C3-C4-C6-O7 31°; C4-C6-O7-C8 65°; C6-O7-C8-C9 180°; hydrogen bond O5-H···O10 1.90 Å,0.011
3,C3-C4-O5-H15 -61°; C3-C4-C6-O7 65°; C4-C6-O7-C8 -177°; C6-O7-C8-C9 -179°,0.035
4,C3-C4-O5-H15 -59°; C3-C4-C6-O7 62°; C4-C6-O7-C8 -110°; C6-O7-C8-C9 175°,0.036
5,C3-C4-O5-H15 -176°; C3-C4-C6-O7 -179°; C4-C6-O7-C8 179°; C6-O7-C8-C9 179°,0.044

### CC(C)(C)c1cccc(/C=C\c2ccco2)c1

conformer,shape,energy above the lowest (eV)
1,C1-C2-C5-C6 0°; C8-C9-C10-C11 -136°; C10-C11-C12-C13 14°,0.000
2,C1-C2-C5-C6 -179°; C8-C9-C10-C11 -138°; C10-C11-C12-C13 16°,0.010
3,C1-C2-C5-C6 3°; C8-C9-C10-C11 -140°; C10-C11-C12-C13 -173°,0.023
4,C1-C2-C5-C6 -1°; C8-C9-C10-C11 -72°; C10-C11-C12-C13 -8°,0.036

### CC(=O)C[C@H](B(O)O)c1ccccc1

conformer,shape,energy above the lowest (eV)
1,C1-C2-C4-C5 109°; C2-C4-C5-B6 74°; C4-C5-B6-O7 152°; C5-B6-O7-H21 178°; C5-B6-O8-H22 -4°; hydrogen bond O8-H···O3 1.79 Å,0.000
2,C1-C2-C4-C5 168°; C2-C4-C5-B6 50°; C4-C5-B6-O7 48°; C5-B6-O7-H21 178°; C5-B6-O8-H22 9°,0.036
3,C1-C2-C4-C5 -163°; C2-C4-C5-B6 -160°; C4-C5-B6-O7 -145°; C5-B6-O7-H21 5°; C5-B6-O8-H22 177°,0.079

### CC(C)(C)c1nccnc1S

conformer,shape,energy above the lowest (eV)
1,C1-C2-C5-N6 118°; N9-C10-S11-H23 -1°,0.000
2,C1-C2-C5-N6 -119°; N9-C10-S11-H23 -178°,0.143

### C(=N/[C@H]1CCCCOCN1)/[C@H]1CCCC[C@@H]2CCCN[C@@H]2N1

conformer,shape,energy above the lowest (eV)
1,C1-N2-C3-C4 96°; N2-C1-C11-C12 156°; C15 on C16 equatorial; N22 on C21 axial,0.000
2,C1-N2-C3-C4 -156°; N2-C1-C11-C12 177°; C15 on C16 equatorial; N22 on C21 axial; hydrogen bond N10-H···N22 2.15 Å,0.142
3,C1-N2-C3-C4 167°; N2-C1-C11-C12 107°,0.238
4,C1-N2-C3-C4 127°; N2-C1-C11-C12 73°,0.266
5,C1-N2-C3-C4 91°; N2-C1-C11-C12 89°,0.289